**Bonds broken and formed, calculated (gas phase, 298.15 K, bond dissociation enthalpies in kJ/mol, from a machine-learned potential, ±2 kJ/mol)**

CC(=O)NC(C)COC(C)=O + CCl -> CCC(C)NC(C)=O + CC(=O)OCl
Broken: C-O in CC(=O)NC(C)COC(C)=O 381, C-Cl in CCl 350
Formed: C-C in CCC(C)NC(C)=O 376, O-Cl in CC(=O)OCl 197
ΔH = 731 - 573 = 158 kJ/mol